## Reaction thermochemistry (computed, gas phase, 298.15 K, ±2 kJ/mol)

reaction: heat of reaction (kJ/mol)
- CC#CC=NCC(C)=O + O ⇌ CC#CC=NCC(C)(O)O: -35.0
- CC#CC=NCC(C)=O + [H][H] ⇌ CC#CCNCC(C)=O: -87.4
- CC#CC=NCC(C)=O + [H][H] ⇌ CC#CC=NCC(C)O: -69.6
- CC#CC=NCC(C)=O + ClCl ⇌ CC#CC=NCC(=O)CCl + Cl: -103.6
- CC#CCN=CCCl + [H][H] ⇌ CC#CCNCCCl: -101.4
- CC#CCN=CCCl + C ⇌ C=NCC#CC + CCCl: 25.2
- CC#CCN=CCCl + [H][H] ⇌ CC=CCN=CCCl: -170.2
- CC#CCN=CCCl + O ⇌ CC#CCN=CCO + Cl: 11.1
- CC(=O)C=NCS + CN ⇌ CN=C(C)C=NCS + O: -16.3
- CC(=O)C=NCS + C#N ⇌ CC(O)(C#N)C=NCS: -47.3
- CC(=O)C=NCS + CO ⇌ COC(C)(O)C=NCS: -39.8
- CC(=O)C=NCS + ClCl ⇌ CC(=O)C=NC(S)Cl + Cl: -118.4
- CC(=O)CN=CC#N + CN ⇌ CN=C(C)CN=CC#N + O: -3.5
- CC(=O)CN=CC#N + O ⇌ CC(=O)CN=CC(N)=O: -98.4
- CC(=O)CN=CC#N + O ⇌ CC(O)(O)CN=CC#N: -35.8
- CC(=O)CN=CC#N + C ⇌ C#N + CC=NCC(C)=O: 7.8
- CC(=O)CN=CCN + NO ⇌ CC(CN=CCN)=NO + O: -47.5
- CC(=O)CN=CCN + [H][H] ⇌ CC(=O)CNCCN: -90.3
- CC(=O)CN=CCN + CN ⇌ CN=C(C)CN=CCN + O: -3.6
- CC(=O)CN=CCN + C ⇌ CC + NCC=NCC=O: 43.1
- CC(=O)CN=CN(C)C + C ⇌ CC(C)=O + CN=CN(C)C: 15.7
- CC(=O)CN=CN(C)C + [H][H] ⇌ CC(O)CN=CN(C)C: -70.4
- CC(=O)CN=CN(C)C + ClCl ⇌ CN(C)C=NCC(=O)CCl + Cl: -103.9
- CC(=O)CN=CN(C)C + C#N ⇌ CN(C)C=NCC(C)(O)C#N: -67.0
- CC(=O)NC=NCN + ClCl ⇌ NCN=CNC(=O)CCl + Cl: -108.2
- CC(=O)NC=NCN + C ⇌ CC + NCN=CNC=O: 39.4
- CC(=O)NC=NCN + O ⇌ CC(=O)O + NC=NCN: 6.6
- CC(C)(C)CN=CCN + [H][H] ⇌ CC(C)(C)CNCCN: -80.3
- CC(C)(C)CN=CCN + C ⇌ CC(C)(C)C + CN=CCN: 18.5
- CC(C)(C)CN=CCN + C ⇌ CC=NCC(C)(C)C + CN: 18.8
- CC(C)(C)CN=CCN + ClCl ⇌ CC(C)(C)CN=CC(N)Cl + Cl: -144.0